# Calculated bonds broken and formed (gas phase, 298.15 K, bond dissociation enthalpies in kcal/mol, from a machine-learned potential, ±0.5 kcal/mol)

CC(=O)CC(F)CCl + C (methane) -> CC(=O)CC(C)CCl + F (hydrogen fluoride); broken C-F in CC(=O)CC(F)CCl 112.6, C-H in C (methane) 104.7; formed C-C in CC(=O)CC(C)CCl 88.9, F-H in F (hydrogen fluoride) 136.3; ΔH 217.3 - 225.2 = -7.9 kcal/mol